Heats of reaction, computed (isolated molecules, 298.15 K, machine-learned potential, ±3 kJ/mol)

| reaction | heat of reaction (kJ/mol) |
| --- | --- |
| NC(=O)CC1CCOC1=O -> N#CCC1CCOC1=O + O | 83.2 |
| CC(Cl)(CS)C1CC1 + Cl -> CC(CS)C1CC1 + ClCl | 136.3 |
| Oc1ccncc1C(O)O -> O=Cc1cnccc1O + O | -1.0 |
| CSC(Cl)OCS(C)(=O)=O + Cl -> CSCOCS(C)(=O)=O + ClCl | 116.9 |